## Computed deprotonation enthalpies (isolated molecules, 298.15 K, machine-learned potential, ±0.5 kcal/mol)

### CC(C)CNC(=O)c1cccc(C=O)c1

ion formed: atom, deprotonation enthalpy (kcal/mol)
- CC(C)C[N-]C(=O)c1cccc(C=O)c1: N, 345.7

### CCN=CCC(=O)OC

- CCN=C[CH-]C(=O)OC: C, 347.5

### CC(=O)Oc1cc(C)cc(C(N)=O)c1

- CC(=O)Oc1cc(C)cc(C([NH-])=O)c1: N, 351.2
- [CH2-]C(=O)Oc1cc(C)cc(C(N)=O)c1: C, 356.3

### N#CC1CC(S)CO1

- N#CC1CC([S-])CO1: S, 338.2
- N#C[C-]1CC(S)CO1: C, 368.6